# Calculated proton affinities of COC(=O)C1CCCC1c1ccccc1 (gas phase, 298.15 K, machine-learned potential, ±0.6 kcal/mol)

ion formed: atom | proton affinity (kcal/mol)
- COC(=[OH+])C1CCCC1c1ccccc1: O | 208.2
- C[OH+]C(=O)C1CCCC1c1ccccc1: O | 194.1